# Calculated bond strengths (isolated molecules, 298.15 K, machine-learned potential, ±2 kJ/mol)

## CC(=O)NC1CCC(=O)C(Cc2ccccc2)C1

| bond | radicals formed | bond dissociation enthalpy (kJ/mol) |
| --- | --- | --- |
| C-C | [CH3] (methyl radical) + O=[C]NC1CCC(=O)C(Cc2ccccc2)C1 | 370.5 |
| C-N | C[C]=O (acetyl radical) + [NH]C1CCC(=O)C(Cc2ccccc2)C1 | 405.8 |
| C-N | CC([NH])=O + O=C1CC[CH]CC1Cc1ccccc1 | 403.0 |
| C-C | CC(=O)NC1C[CH]C(=O)CC1 + [CH2]c1ccccc1 (benzyl radical) | 293.2 |
| C-C | [CH2]C1CC(NC(C)=O)CCC1=O + [c]1ccccc1 (phenyl radical) | 434.2 |
| C-H | [CH2]C(=O)NC1CCC(=O)C(Cc2ccccc2)C1 + [H] (hydrogen atom) | 414.1 |
| N-H | CC(=O)[N]C1CCC(=O)C(Cc2ccccc2)C1 + [H] (hydrogen atom) | 444.7 |
| C-H | CC(=O)N[C]1CCC(=O)C(Cc2ccccc2)C1 + [H] (hydrogen atom) | 398.6 |
| C-H | CC(=O)NC1[CH]CC(=O)C(Cc2ccccc2)C1 + [H] (hydrogen atom) | 416.7 |
| C-H | CC(=O)NC1C[CH]C(=O)C(Cc2ccccc2)C1 + [H] (hydrogen atom) | 383.0 |
| C-H | CC(=O)NC1CCC(=O)[C](Cc2ccccc2)C1 + [H] (hydrogen atom) | 367.2 |
| C-H | CC(=O)NC1CCC(=O)C([CH]c2ccccc2)C1 + [H] (hydrogen atom) | 371.9 |
| C-H | CC(=O)NC1CCC(=O)C(Cc2[c]cccc2)C1 + [H] (hydrogen atom) | 470.6 |
| C-H | CC(=O)NC1CCC(=O)C(Cc2c[c]ccc2)C1 + [H] (hydrogen atom) | 470.7 |
| C-H | CC(=O)NC1CCC(=O)C(Cc2cc[c]cc2)C1 + [H] (hydrogen atom) | 472.7 |
| C-H | CC(=O)NC1[CH]C(Cc2ccccc2)C(=O)CC1 + [H] (hydrogen atom) | 416.3 |

## CC(=O)NC1CCC(=O)C(Cl)C1

| bond | radicals formed | bond dissociation enthalpy (kJ/mol) |
| --- | --- | --- |
| C-C | [CH3] (methyl radical) + O=[C]NC1CCC(=O)C(Cl)C1 | 372.2 |
| C-N | C[C]=O (acetyl radical) + [NH]C1CCC(=O)C(Cl)C1 | 404.8 |
| C-N | CC([NH])=O + O=C1CC[CH]CC1Cl | 402.0 |
| C-Cl | CC(=O)NC1C[CH]C(=O)CC1 + [Cl] (chlorine atom) | 312.8 |
| C-H | [CH2]C(=O)NC1CCC(=O)C(Cl)C1 + [H] (hydrogen atom) | 411.9 |
| N-H | CC(=O)[N]C1CCC(=O)C(Cl)C1 + [H] (hydrogen atom) | 450.5 |
| C-H | CC(=O)N[C]1CCC(=O)C(Cl)C1 + [H] (hydrogen atom) | 398.0 |
| C-H | CC(=O)NC1[CH]CC(=O)C(Cl)C1 + [H] (hydrogen atom) | 417.0 |
| C-H | CC(=O)NC1C[CH]C(=O)C(Cl)C1 + [H] (hydrogen atom) | 387.6 |
| C-H | CC(=O)NC1CCC(=O)[C](Cl)C1 + [H] (hydrogen atom) | 368.7 |
| C-H | CC(=O)NC1[CH]C(Cl)C(=O)CC1 + [H] (hydrogen atom) | 410.2 |

## CC(=O)NC1CCC(=O)C(N(C)C)C1

| bond | radicals formed | bond dissociation enthalpy (kJ/mol) |
| --- | --- | --- |
| C-C | [CH3] (methyl radical) + CN(C)C1CC(N[C]=O)CCC1=O | 355.3 |
| C-N | C[C]=O (acetyl radical) + CN(C)C1CC([NH])CCC1=O | 398.9 |
| C-N | CC([NH])=O + CN(C)C1C[CH]CCC1=O | 398.2 |
| C-N | CC(=O)NC1C[CH]C(=O)CC1 + C[N]C | 288.0 |
| C-N | C[N]C1CC(NC(C)=O)CCC1=O + [CH3] (methyl radical) | 320.4 |
| C-H | [CH2]C(=O)NC1CCC(=O)C(N(C)C)C1 + [H] (hydrogen atom) | 410.4 |
| N-H | CC(=O)[N]C1CCC(=O)C(N(C)C)C1 + [H] (hydrogen atom) | 448.0 |
| C-H | CC(=O)N[C]1CCC(=O)C(N(C)C)C1 + [H] (hydrogen atom) | 395.9 |
| C-H | CC(=O)NC1[CH]CC(=O)C(N(C)C)C1 + [H] (hydrogen atom) | 403.3 |
| C-H | CC(=O)NC1C[CH]C(=O)C(N(C)C)C1 + [H] (hydrogen atom) | 378.3 |
| C-H | CC(=O)NC1CCC(=O)[C](N(C)C)C1 + [H] (hydrogen atom) | 323.6 |
| C-H | [CH2]N(C)C1CC(NC(C)=O)CCC1=O + [H] (hydrogen atom) | 385.5 |
| C-H | CC(=O)NC1[CH]C(N(C)C)C(=O)CC1 + [H] (hydrogen atom) | 419.4 |

## CC(=O)NC1CCC(=O)C(N)C1

| bond | radicals formed | bond dissociation enthalpy (kJ/mol) |
| --- | --- | --- |
| C-C | [CH3] (methyl radical) + NC1CC(N[C]=O)CCC1=O | 370.0 |
| C-N | C[C]=O (acetyl radical) + [NH]C1CCC(=O)C(N)C1 | 403.6 |
| C-N | CC([NH])=O + NC1C[CH]CCC1=O | 401.0 |
| C-N | CC(=O)NC1C[CH]C(=O)CC1 + [NH2] (amino radical) | 331.2 |
| C-H | [CH2]C(=O)NC1CCC(=O)C(N)C1 + [H] (hydrogen atom) | 413.4 |
| N-H | CC(=O)[N]C1CCC(=O)C(N)C1 + [H] (hydrogen atom) | 449.4 |
| C-H | CC(=O)N[C]1CCC(=O)C(N)C1 + [H] (hydrogen atom) | 398.6 |
| C-H | CC(=O)NC1[CH]CC(=O)C(N)C1 + [H] (hydrogen atom) | 416.8 |
| C-H | CC(=O)NC1C[CH]C(=O)C(N)C1 + [H] (hydrogen atom) | 387.9 |
| C-H | CC(=O)NC1CCC(=O)[C](N)C1 + [H] (hydrogen atom) | 310.8 |
| N-H | CC(=O)NC1CCC(=O)C([NH])C1 + [H] (hydrogen atom) | 420.9 |
| C-H | CC(=O)NC1[CH]C(N)C(=O)CC1 + [H] (hydrogen atom) | 415.8 |

## CC(=O)NC1CCC(=O)C(OC(C)=O)C1

| bond | radicals formed | bond dissociation enthalpy (kJ/mol) |
| --- | --- | --- |
| C-C | [CH3] (methyl radical) + CC(=O)OC1CC(N[C]=O)CCC1=O | 371.7 |
| C-N | C[C]=O (acetyl radical) + CC(=O)OC1CC([NH])CCC1=O | 404.5 |
| C-N | CC([NH])=O + CC(=O)OC1C[CH]CCC1=O | 400.1 |
| C-O | CC(=O)NC1C[CH]C(=O)CC1 + CC([O])=O | 337.1 |
| C-O | CC(=O)NC1CCC(=O)C([O])C1 + C[C]=O (acetyl radical) | 403.5 |
| C-C | CC(=O)NC1CCC(=O)C(O[C]=O)C1 + [CH3] (methyl radical) | 400.3 |
| C-H | [CH2]C(=O)NC1CCC(=O)C(OC(C)=O)C1 + [H] (hydrogen atom) | 411.7 |
| N-H | CC(=O)[N]C1CCC(=O)C(OC(C)=O)C1 + [H] (hydrogen atom) | 450.1 |
| C-H | CC(=O)N[C]1CCC(=O)C(OC(C)=O)C1 + [H] (hydrogen atom) | 400.1 |
| C-H | CC(=O)NC1[CH]CC(=O)C(OC(C)=O)C1 + [H] (hydrogen atom) | 415.8 |
| C-H | CC(=O)NC1C[CH]C(=O)C(OC(C)=O)C1 + [H] (hydrogen atom) | 390.9 |
| C-H | CC(=O)NC1CCC(=O)[C](OC(C)=O)C1 + [H] (hydrogen atom) | 377.1 |
| C-H | [CH2]C(=O)OC1CC(NC(C)=O)CCC1=O + [H] (hydrogen atom) | 413.0 |
| C-H | CC(=O)NC1[CH]C(OC(C)=O)C(=O)CC1 + [H] (hydrogen atom) | 423.1 |

## CC(=O)NC1CCC(=O)C(S(C)(=O)=O)C1

| bond | radicals formed | bond dissociation enthalpy (kJ/mol) |
| --- | --- | --- |
| C-C | [CH3] (methyl radical) + CS(=O)(=O)C1CC(N[C]=O)CCC1=O | 364.0 |
| C-N | C[C]=O (acetyl radical) + CS(=O)(=O)C1CC([NH])CCC1=O | 402.5 |
| C-N | CC([NH])=O + CS(=O)(=O)C1C[CH]CCC1=O | 400.3 |
| C-S | CC(=O)NC1C[CH]C(=O)CC1 + C[S](=O)=O | 260.6 |
| C-S | CC(=O)NC1CCC(=O)C([S](=O)=O)C1 + [CH3] (methyl radical) | 308.3 |
| C-H | [CH2]C(=O)NC1CCC(=O)C(S(C)(=O)=O)C1 + [H] (hydrogen atom) | 411.9 |
| N-H | CC(=O)[N]C1CCC(=O)C(S(C)(=O)=O)C1 + [H] (hydrogen atom) | 448.3 |
| C-H | CC(=O)N[C]1CCC(=O)C(S(C)(=O)=O)C1 + [H] (hydrogen atom) | 392.1 |
| C-H | CC(=O)NC1[CH]CC(=O)C(S(C)(=O)=O)C1 + [H] (hydrogen atom) | 419.1 |
| C-H | CC(=O)NC1C[CH]C(=O)C(S(C)(=O)=O)C1 + [H] (hydrogen atom) | 370.2 |
| C-H | CC(=O)NC1CCC(=O)[C](S(C)(=O)=O)C1 + [H] (hydrogen atom) | 392.4 |
| C-H | [CH2]S(=O)(=O)C1CC(NC(C)=O)CCC1=O + [H] (hydrogen atom) | 437.7 |
| C-H | CC(=O)NC1[CH]C(S(C)(=O)=O)C(=O)CC1 + [H] (hydrogen atom) | 409.0 |